Bonds broken and formed, calculated (isolated molecules, 298.15 K, bond dissociation enthalpies in kJ/mol, machine-learned potential, ±2 kJ/mol)

C=Cc1ccc(C(C)=O)nn1 + chlorine, ClCl -> vinyl chloride, C=CCl + CC(=O)c1ccc(Cl)nn1; broken C-C in C=Cc1ccc(C(C)=O)nn1 478, Cl-Cl in chlorine, ClCl 242; formed C-Cl in vinyl chloride, C=CCl 396, C-Cl in CC(=O)c1ccc(Cl)nn1 389; ΔH 720 - 785 = -65 kJ/mol